## Reaction enthalpies from bond strengths, calculated (isolated molecules, 298.15 K, bond dissociation enthalpies in kJ/mol, machine-learned potential, ±2 kJ/mol)

CC#Cc1ncccn1 + chlorine, ClCl -> CC#Cc1nccc(Cl)n1 + hydrogen chloride, Cl; broken C-H in CC#Cc1ncccn1 445.1, Cl-Cl in chlorine, ClCl 242.0; formed C-Cl in CC#Cc1nccc(Cl)n1 384.3, H-Cl in hydrogen chloride, Cl 431.1; ΔH 687.1 - 815.4 = -128.3 kJ/mol

C#Cc1cccc(C(C)=O)n1 + ammonia, N -> C#Cc1cccc(C(N)=O)n1 + methane, C; broken C-C in C#Cc1cccc(C(C)=O)n1 372.9, N-H in ammonia, N 448.6; formed C-N in C#Cc1cccc(C(N)=O)n1 441.8, C-H in methane, C 438.0; ΔH 821.5 - 879.8 = -58.3 kJ/mol

CC(=O)OC1CCCC1c1ccccc1 + hydrogen sulfide, S -> methanethiol, CS + O=COC1CCCC1c1ccccc1; broken C-C in CC(=O)OC1CCCC1c1ccccc1 392.2, S-H in hydrogen sulfide, S 380.5; formed C-S in methanethiol, CS 311.1, C-H in O=COC1CCCC1c1ccccc1 414.3; ΔH 772.7 - 725.4 = 47.3 kJ/mol